Relaxed molecules, computed positions (pm). Atoms in no particular order

Positions:
C1 -191.1 9.2 -217.1
C2 -108.9 -96.8 150.7
H3 -202.9 -173.4 -97.1
C4 104.3 12.2 133.5
H5 56.6 -183.9 47.2
H6 171.7 -46.0 197.0
O7 34.0 187.4 289.6
H8 -89.4 -193.4 -232.5
C9 11.4 -85.4 58.4
H10 442.4 -74.9 -150.4
C11 288.9 39.1 -28.6
H12 125.1 169.2 -13.5
O13 -198.1 -177.8 147.2
C14 188.8 109.1 51.5
H15 -298.8 14.3 -231.0
H16 -203.3 85.4 -13.0
H17 237.7 178.1 120.3
H18 56.0 -18.3 -139.5
H19 -176.7 29.8 305.3
C20 370.0 -22.2 -93.3
H21 -141.6 39.7 -309.2
N22 -102.6 9.0 240.2
H23 -89.6 181.6 -109.2
C24 -131.2 82.1 -94.8
C25 -132.0 -122.4 -161.9
C26 12.3 85.1 229.9
C27 -33.3 -36.9 -79.5

Bonds of each atom but hydrogen, with their lengths:
C1: H15 108.7, H21 108.9, C24 154.5, C25 154.5
C2: C9 152.1, O13 120.5, N22 138.7
C4: H6 109.4, C9 154.3, C14 152.5, C26 151.9
O7: C26 120.4
C9: C2 152.1, C4 154.3, H5 109.0, C27 152.9
C11: C14 146.1, C20 120.5
O13: C2 120.5
C14: C4 152.5, C11 146.1, H12 109.1, H17 109.0
C20: H10 106.2, C11 120.5
N22: C2 138.7, H19 100.8, C26 138.2
C24: C1 154.5, H16 109.1, H23 108.8, C27 154.9
C25: C1 154.5, H3 108.8, H8 108.8, C27 154.4
C26: C4 151.9, O7 120.4, N22 138.2
C27: C9 152.9, H18 109.2, C24 154.9, C25 154.4

Double bonds: C2=O13, O7=C26
Triple bond: C11#C20

SMILES: C#CC[C@H]1C(=O)NC(=O)[C@H]1C1CCC1

Atoms in the order of the SMILES: C20, C11, C14, C4, C26, O7, N22, C2, O13, C9, C27, C24, C1, C25

Positions:
H1 -113.1 277.8 -139.1
H2 -49.6 248.0 92.2
C3 118.1 -22.9 103.3
C4 -27.2 164.3 24.5
C5 -19.0 230.3 -112.8
H6 60.5 -289.0 -178.8
C7 -125.8 -60.9 69.0
C8 42.3 -241.3 17.3
H9 190.0 169.6 64.5
H10 61.0 303.9 -116.0
C11 103.6 104.1 65.7
H12 -1.0 -165.8 206.7
C13 -140.3 66.3 32.0
N14 25.4 -219.6 -115.4
O15 84.0 -345.8 63.3
H16 215.8 -59.9 132.1
H17 5.3 -127.3 -150.0
Cl18 16.0 112.9 -243.3
H19 -212.4 -125.9 72.1
H20 -238.7 103.3 5.5
C21 5.6 -122.3 106.9

Bonds of each atom but hydrogen, with their lengths:
C3: C11 133.2, H16 108.4, C21 150.2
C4: H2 110.0, C5 152.6, C11 149.8, C13 149.8
C5: H1 108.6, C4 152.6, H10 108.8, Cl18 179.0
C7: C13 133.3, H19 108.3, C21 149.9
C8: N14 135.5, O15 121.6, C21 153.4
C11: C3 133.2, C4 149.8, H9 108.4
C13: C4 149.8, C7 133.3, H20 108.4
N14: H6 100.3, C8 135.5, H17 100.6
O15: C8 121.6
Cl18: C5 179.0
C21: C3 150.2, C7 149.9, C8 153.4, H12 109.1

Double bonds: C3=C11, C7=C13, C8=O15

SMILES: NC(=O)[C@@H]1C=C[C@H](CCl)C=C1

Atoms in the order of the SMILES: N14, C8, O15, C21, C7, C13, C4, C5, Cl18, C11, C3

Positions:
H1 152.6 315.5 -247.7
C2 -72.4 -76.8 -36.6
S3 28.6 129.8 -198.2
O4 90.2 42.6 -293.4
H5 101.3 318.3 -76.3
C6 -78.8 -238.6 294.5
H7 -149.5 -317.7 273.5
C8 142.6 257.6 -156.2
H9 -37.8 -233.3 394.2
O10 -99.5 188.7 -223.4
H11 -168.9 -238.6 46.4
H12 27.3 -71.6 221.6
F13 -132.4 -98.9 -154.2
C14 -98.7 -158.5 66.6
C15 -43.3 -150.3 200.0
H16 237.6 213.6 -127.6
C17 17.9 39.3 -38.0
O18 83.5 79.0 55.1

Bonds of each atom but hydrogen, with their lengths:
C2: F13 133.9, C14 134.2, C17 147.1
S3: O4 143.0, C8 176.3, O10 143.2, C17 184.3
O4: S3 143.0
C6: H7 108.1, H9 107.9, C15 134.1
C8: H1 108.7, S3 176.3, H5 108.5, H16 108.5
O10: S3 143.2
F13: C2 133.9
C14: C2 134.2, H11 108.4, C15 144.7
C15: C6 134.1, H12 107.9, C14 144.7
C17: C2 147.1, S3 184.3, O18 120.6
O18: C17 120.6

Double bonds: C2=C14, S3=O4, S3=O10, C6=C15, C17=O18

SMILES: C=C/C=C(/F)C(=O)S(C)(=O)=O

Atoms in the order of the SMILES: C6, C15, C14, C2, F13, C17, O18, S3, C8, O4, O10

Positions:
C1 -29.2 4.7 144.6
Si2 53.9 -4.6 -119.6
H3 33.6 -125.5 -201.7
F4 -115.4 9.7 247.2
H5 40.8 113.3 -207.1
H6 73.3 3.2 178.8
H7 188.9 -7.3 -60.2
H8 -176.3 4.2 -0.2
C9 -69.5 2.2 18.1

Bonds of each atom but hydrogen, with their lengths:
C1: F4 134.1, H6 108.1, C9 132.8
Si2: H3 147.5, H5 147.4, H7 147.5, C9 185.0
F4: C1 134.1
C9: C1 132.8, Si2 185.0, H8 108.4

Double bond: C1=C9

SMILES: F/C=C/[SiH3]

Atoms in the order of the SMILES: F4, C1, C9, Si2